Calculated geometry of O=C(O)/C=N/OC(=O)Cc1ccc(Cl)cc1, C10H8ClNO4 (gas phase, Å, at the energy minimum)

Rotational constants (GHz): 0.824, 0.180, 0.163

24
C10H8ClNO4
O -1.582 -3.460 4.158
C -1.520 -2.312 3.817
O -2.331 -1.365 4.293
C -0.508 -1.853 2.816
N -0.515 -0.614 2.529
O 0.468 -0.312 1.593
C 0.477 1.032 1.258
O -0.240 1.848 1.743
C 1.495 1.248 0.170
C 0.888 0.916 -1.173
C -0.028 1.788 -1.760
C -0.611 1.488 -2.984
C -0.271 0.301 -3.621
Cl -0.986 -0.078 -5.150
C 0.635 -0.583 -3.054
C 1.208 -0.270 -1.827
H -2.096 -0.521 3.878
H 0.171 -2.581 2.389
H 1.789 2.294 0.214
H 2.365 0.621 0.356
H -0.291 2.708 -1.255
H -1.317 2.163 -3.442
H 0.886 -1.499 -3.567
H 1.915 -0.956 -1.380